## Conformers, calculated (gas phase, atoms numbered as in the SMILES, hydrogens last, machine-learned potential, ±0.004 eV)

### N#C[C@@H](CCO)C(=O)Nc1nnn[nH]1

conformer: shape | ΔE (eV)
1: C2-C3-C4-C5 29°; C3-C4-C5-O6 63°; C4-C5-O6-H20 -165°; C2-C3-C7-O8 107°; C3-C7-N9-C10 180°; hydrogen bond N9-H···O6 1.80 Å; hydrogen bond N14-H···O8 2.14 Å | 0.000
2: C2-C3-C4-C5 180°; C3-C4-C5-O6 47°; C4-C5-O6-H20 168°; C2-C3-C7-O8 -28°; C3-C7-N9-C10 173°; hydrogen bond N9-H···O6 2.08 Å; hydrogen bond N14-H···O8 2.15 Å | 0.014
3: C2-C3-C4-C5 75°; C3-C4-C5-O6 -44°; C4-C5-O6-H20 -64°; C2-C3-C7-O8 138°; C3-C7-N9-C10 -177°; hydrogen bond N9-H···O6 2.05 Å; hydrogen bond N14-H···O8 2.14 Å | 0.040
4: C2-C3-C4-C5 -64°; C3-C4-C5-O6 -59°; C4-C5-O6-H20 174°; C2-C3-C7-O8 -37°; C3-C7-N9-C10 175°; hydrogen bond N14-H···O8 2.15 Å | 0.101
5: C2-C3-C4-C5 60°; C3-C4-C5-O6 69°; C4-C5-O6-H20 -90°; C2-C3-C7-O8 -25°; C3-C7-N9-C10 176°; hydrogen bond O6-H···O8 2.25 Å; hydrogen bond N14-H···O8 2.17 Å | 0.159

### CC[C@@](C)(Oc1cc(S(C)(=O)=O)cc2snnc12)C(=O)OC(C)=O

1: C1-C2-C3-C4 49°; C2-C3-O5-C6 72°; C3-O5-C6-C7 -2°; C7-C8-S9-C10 80°; C2-C3-C19-O20 16° | 0.000
2: C1-C2-C3-C4 -56°; C2-C3-O5-C6 -179°; C3-O5-C6-C7 164°; C7-C8-S9-C10 82°; C2-C3-C19-O20 -87° | 0.011
3: C1-C2-C3-C4 68°; C2-C3-O5-C6 -180°; C3-O5-C6-C7 -78°; C7-C8-S9-C10 84°; C2-C3-C19-O20 126° | 0.029
4: C1-C2-C3-C4 55°; C2-C3-O5-C6 60°; C3-O5-C6-C7 78°; C7-C8-S9-C10 -82°; C2-C3-C19-O20 -8° | 0.066
5: C1-C2-C3-C4 53°; C2-C3-O5-C6 57°; C3-O5-C6-C7 88°; C7-C8-S9-C10 84°; C2-C3-C19-O20 -3° | 0.125